# Isomers, computed (gas phase, 298.15 K)

## C9H12N4O2 (±0.7 kcal/mol)

| isomer | relative enthalpy (kcal/mol) |
| --- | --- |
| O=C([C@H]1C[C@H]2NCO[C@H]2C1)n1cncn1 | 0.0 |
| O=C(O[C@H]1CN[C@@H]2CC[C@@H]21)c1nc[nH]n1 | 13.0 |
| C#C[C@H]1[C@H](C#N)[C@@H](CN)NC[C@@H]1[N+](=O)[O-] | 95.1 |

## C10H17FO (±0.2 kcal/mol)

| isomer | relative enthalpy (kcal/mol) |
| --- | --- |
| CC(C)(C)[C@H]1C[C@H](F)CCC1=O | 0.0 |
| CC(C)(C)[C@H]1C[C@@H](F)CCC1=O | 0.8 |

## C7H12F3N3O5S (±0.3 kcal/mol)

| isomer | relative enthalpy (kcal/mol) |
| --- | --- |
| C[C@]1(OC(F)(F)F)C[C@@H](S(N)(=O)=O)CN[C@H]1[N+](=O)[O-] | 0.0 |
| C[C@]1(OC(F)(F)F)C[C@H](S(N)(=O)=O)CN[C@H]1[N+](=O)[O-] | 0.5 |
| C[C@]1(OC(F)(F)F)C[C@H](S(N)(=O)=O)CN[C@@H]1[N+](=O)[O-] | 0.6 |
| C[C@]1(OC(F)(F)F)C[C@@H](S(N)(=O)=O)CN[C@@H]1[N+](=O)[O-] | 3.1 |

## C8H9FN2O3 (±0.2 kcal/mol)

| isomer | relative enthalpy (kcal/mol) |
| --- | --- |
| O=C[C@]1(F)CCN[C@@H]1Oc1cnoc1 | 0.0 |
| O=C[C@]1(F)CCN[C@H]1Oc1cnoc1 | 0.4 |

## C17H28N2O2Si (±0.9 kcal/mol)

| isomer | relative enthalpy (kcal/mol) |
| --- | --- |
| CCOC[Si](C)(C)c1cc(N)c2c(c1)[C@H](CNC(C)=O)CC2 | 0.0 |
| CC[Si](C)(C)N1COC[C@H](/C=N/c2cccc(CCO)c2)C1 | 18.4 |

## C7H14N2 (±0.19 kcal/mol)

| isomer | relative enthalpy (kcal/mol) |
| --- | --- |
| CN(C)C/N=C/C1CC1 | 0.0 |
| CN(C)C/N=C\C1CC1 | 2.6 |

## C7H14O3S (±0.2 kcal/mol)

| isomer | relative enthalpy (kcal/mol) |
| --- | --- |
| CC(C)/C=C\OCS(C)(=O)=O | 0.0 |
| CC(C)/C=C/OCS(C)(=O)=O | 0.1 |

## C7H8F3NO (±0.2 kcal/mol)

| isomer | relative enthalpy (kcal/mol) |
| --- | --- |
| CC(=O)C/C=C/C=N/C(F)(F)F | 0.0 |
| CC(=O)C/C=C\C=N\C(F)(F)F | 2.2 |
| CC(=O)C/C=C/C=N\C(F)(F)F | 3.2 |
| CC(=O)C/C=C\C=N/C(F)(F)F | 5.8 |